Enthalpies of homolysis (calculated, isolated molecules, 298.15 K, some bonds left out, machine-learned potential, ±0.02 eV)

CC1CCCC(C=O)O1:

{"bond": "C-H", "radicals_formed": "[CH2]C1CCCC(C=O)O1 + hydrogen atom ([H])", "enthalpy_of_homolysis_ev": 4.464}
{"bond": "C-H", "radicals_formed": "CC1[CH]CCC(C=O)O1 + hydrogen atom ([H])", "enthalpy_of_homolysis_ev": 4.367}
{"bond": "C-H", "radicals_formed": "CC1CC[CH]C(C=O)O1 + hydrogen atom ([H])", "enthalpy_of_homolysis_ev": 4.356}
{"bond": "C-H", "radicals_formed": "CC1C[CH]CC(C=O)O1 + hydrogen atom ([H])", "enthalpy_of_homolysis_ev": 4.302}
{"bond": "C-H", "radicals_formed": "C[C]1CCCC(C=O)O1 + hydrogen atom ([H])", "enthalpy_of_homolysis_ev": 4.136}
{"bond": "C-H", "radicals_formed": "CC1CCCC([C]=O)O1 + hydrogen atom ([H])", "enthalpy_of_homolysis_ev": 3.916}
{"bond": "C-C", "radicals_formed": "methyl radical ([CH3]) + O=CC1CCC[CH]O1", "enthalpy_of_homolysis_ev": 3.873}
{"bond": "C-C", "radicals_formed": "CC1CCC[CH]O1 + formyl radical ([CH]=O)", "enthalpy_of_homolysis_ev": 3.472}

CC1CCCC(CN)O1:

{"bond": "C-H", "radicals_formed": "[CH2]C1CCCC(CN)O1 + hydrogen atom ([H])", "enthalpy_of_homolysis_ev": 4.461}
{"bond": "C-H", "radicals_formed": "CC1[CH]CCC(CN)O1 + hydrogen atom ([H])", "enthalpy_of_homolysis_ev": 4.363}
{"bond": "C-H", "radicals_formed": "CC1CC[CH]C(CN)O1 + hydrogen atom ([H])", "enthalpy_of_homolysis_ev": 4.360}
{"bond": "N-H", "radicals_formed": "CC1CCCC(C[NH])O1 + hydrogen atom ([H])", "enthalpy_of_homolysis_ev": 4.352}
{"bond": "C-H", "radicals_formed": "CC1C[CH]CC(CN)O1 + hydrogen atom ([H])", "enthalpy_of_homolysis_ev": 4.292}
{"bond": "C-H", "radicals_formed": "CC1CCC[C](CN)O1 + hydrogen atom ([H])", "enthalpy_of_homolysis_ev": 4.147}
{"bond": "C-H", "radicals_formed": "C[C]1CCCC(CN)O1 + hydrogen atom ([H])", "enthalpy_of_homolysis_ev": 4.127}
{"bond": "C-H", "radicals_formed": "CC1CCCC([CH]N)O1 + hydrogen atom ([H])", "enthalpy_of_homolysis_ev": 3.997}
{"bond": "C-C", "radicals_formed": "methyl radical ([CH3]) + NCC1CCC[CH]O1", "enthalpy_of_homolysis_ev": 3.858}
{"bond": "C-N", "radicals_formed": "[CH2]C1CCCC(C)O1 + amino radical ([NH2])", "enthalpy_of_homolysis_ev": 3.795}
{"bond": "C-C", "radicals_formed": "CC1CCC[CH]O1 + [CH2]N", "enthalpy_of_homolysis_ev": 3.550}

CC1CCCC(Cl)O1:

{"bond": "C-H", "radicals_formed": "[CH2]C1CCCC(Cl)O1 + hydrogen atom ([H])", "enthalpy_of_homolysis_ev": 4.505}
{"bond": "C-H", "radicals_formed": "CC1[CH]CCC(Cl)O1 + hydrogen atom ([H])", "enthalpy_of_homolysis_ev": 4.358}
{"bond": "C-H", "radicals_formed": "CC1C[CH]CC(Cl)O1 + hydrogen atom ([H])", "enthalpy_of_homolysis_ev": 4.327}
{"bond": "C-H", "radicals_formed": "CC1CCC[C](Cl)O1 + hydrogen atom ([H])", "enthalpy_of_homolysis_ev": 4.195}
{"bond": "C-H", "radicals_formed": "C[C]1CCCC(Cl)O1 + hydrogen atom ([H])", "enthalpy_of_homolysis_ev": 4.183}
{"bond": "C-C", "radicals_formed": "methyl radical ([CH3]) + ClC1CCC[CH]O1", "enthalpy_of_homolysis_ev": 3.925}
{"bond": "C-Cl", "radicals_formed": "CC1CCC[CH]O1 + chlorine atom ([Cl])", "enthalpy_of_homolysis_ev": 3.701}